Bonds broken and formed (computed, isolated molecules, 298.15 K, bond dissociation enthalpies in kJ/mol, from a machine-learned potential, ±2 kJ/mol):

CC(=O)OCNCC(F)(F)F + ClCl → CC(=O)OCNCl + FC(F)(F)CCl: ΔH 7 kJ/mol
  broken: N-C in CC(=O)OCNCC(F)(F)F 370, Cl-Cl in ClCl 242
  formed: N-Cl in CC(=O)OCNCl 259, C-Cl in FC(F)(F)CCl 346